## Calculated conformers (gas phase, atoms numbered as in the SMILES, hydrogens last, ±0.4 kJ/mol)

### O=C(O)[C@@H]1CCC[C@H](OP(=O)(O)O)C1

| conformer | shape | ΔE (kJ/mol) |
| --- | --- | --- |
| 1 | O1-C2-O3-H15 168°; O1-C2-C4-C5 -17°; C7-C8-O9-P10 165°; C8-O9-P10-O11 32°; O9-P10-O12-H24 -69°; C2 on C4 axial; O9 on C8 axial; hydrogen bond O3-H···O11 2.11 Å | 0.00 |
| 2 | O1-C2-O3-H15 1°; O1-C2-C4-C5 16°; C7-C8-O9-P10 95°; C8-O9-P10-O11 -49°; O9-P10-O12-H24 -156°; C2 on C4 equatorial; O9 on C8 equatorial | 0.51 |
| 3 | O1-C2-O3-H15 -1°; O1-C2-C4-C5 108°; C7-C8-O9-P10 93°; C8-O9-P10-O11 -49°; O9-P10-O12-H24 -151°; C2 on C4 equatorial; O9 on C8 equatorial | 2.87 |
| 4 | O1-C2-O3-H15 1°; O1-C2-C4-C5 -7°; C7-C8-O9-P10 117°; C8-O9-P10-O11 52°; O9-P10-O12-H24 -111°; C2 on C4 axial; O9 on C8 axial | 3.95 |
| 5 | O1-C2-O3-H15 0°; O1-C2-C4-C5 109°; C7-C8-O9-P10 93°; C8-O9-P10-O11 -44°; O9-P10-O12-H24 53°; C2 on C4 equatorial; O9 on C8 equatorial | 5.77 |

### C=C/N=C\C=C\S

| conformer | shape | ΔE (kJ/mol) |
| --- | --- | --- |
| 1 | C1-C2-N3-C4 -180°; N3-C4-C5-C6 180°; C5-C6-S7-H14 1° | 0.00 |
| 2 | C1-C2-N3-C4 -178°; N3-C4-C5-C6 -179°; C5-C6-S7-H14 179° | 1.06 |
| 3 | C1-C2-N3-C4 -156°; N3-C4-C5-C6 33°; C5-C6-S7-H14 1° | 13.32 |
| 4 | C1-C2-N3-C4 -155°; N3-C4-C5-C6 32°; C5-C6-S7-H14 -171° | 14.21 |

14
C=C/N=C\C=C\S conformer 1, 0.00 kJ/mol
C 0.1251 -0.8596 3.0143
C 0.0273 -0.4578 1.7435
N 0.8005 -1.0742 0.7575
C 0.7195 -0.6910 -0.4670
C -0.0986 0.3582 -1.0569
C -0.0261 0.5941 -2.3771
S -0.8961 1.7893 -3.2928
H 0.8014 -1.6589 3.2790
H -0.4649 -0.3930 3.7879
H -0.6544 0.3462 1.4831
H 1.3551 -1.2249 -1.1710
H -0.7607 0.9496 -0.4406
H 0.6357 0.0009 -2.9975
H -1.5638 2.3211 -2.2624

14
C=C/N=C\C=C\S conformer 2, 1.06 kJ/mol
C 1.9236 2.6320 -0.1359
C 1.2188 1.4967 -0.1231
N -0.1521 1.5331 0.1428
C -0.8345 0.4449 0.1881
C -0.3986 -0.9319 0.0081
C -1.2990 -1.9255 0.0847
S -0.8815 -3.6067 -0.1169
H 2.9830 2.6228 -0.3409
H 1.4352 3.5746 0.0620
H 1.7133 0.5518 -0.3256
H -1.8968 0.5632 0.3942
H 0.6407 -1.1602 -0.1828
H -2.3407 -1.7044 0.2771
H -2.1115 -4.0905 0.0683

14
C=C/N=C\C=C\S conformer 3, 13.32 kJ/mol
C -1.1448 -0.2507 -2.4851
C -0.2282 -0.1275 -1.5211
N 0.3873 -1.2524 -0.9637
C 0.8884 -1.2065 0.2163
C 0.8262 -0.1461 1.2277
C -0.2118 0.6866 1.4021
S -0.3775 1.9117 2.6282
H -1.6024 0.6233 -2.9219
H -1.4495 -1.2280 -2.8292
H 0.0892 0.8539 -1.1787
H 1.4411 -2.0916 0.5229
H 1.6562 -0.1118 1.9250
H -1.0852 0.6246 0.7663
H 0.8110 1.7146 3.2111

14
C=C/N=C\C=C\S conformer 4, 14.21 kJ/mol
C 1.6556 1.6221 -1.2479
C 1.2152 0.7989 -0.2922
N 1.5545 -0.5578 -0.2905
C 0.7966 -1.4197 0.2829
C -0.5349 -1.2565 0.8742
C -1.4665 -0.3975 0.4323
S -3.0474 -0.2764 1.1657
H 2.2571 1.2458 -2.0622
H 1.4044 2.6713 -1.2259
H 0.6167 1.1761 0.5331
H 1.1932 -2.4310 0.3312
H -0.7875 -1.9480 1.6705
H -1.2751 0.2526 -0.4087
H -3.5818 0.5201 0.2374

### C=Cc1ccc(CC(=O)O)cc1

| conformer | shape | ΔE (kJ/mol) |
| --- | --- | --- |
| 1 | C1-C2-C3-C4 -175°; C5-C6-C7-C8 -86°; C6-C7-C8-O9 98°; C7-C8-O10-H20 176° | 0.00 |
| 2 | C1-C2-C3-C4 173°; C5-C6-C7-C8 -116°; C6-C7-C8-O9 -17°; C7-C8-O10-H20 178° | 1.36 |
| 3 | C1-C2-C3-C4 3°; C5-C6-C7-C8 113°; C6-C7-C8-O9 10°; C7-C8-O10-H20 -179° | 1.60 |
| 4 | C1-C2-C3-C4 177°; C5-C6-C7-C8 -87°; C6-C7-C8-O9 163°; C7-C8-O10-H20 5° | 12.80 |
| 5 | C1-C2-C3-C4 6°; C5-C6-C7-C8 98°; C6-C7-C8-O9 2°; C7-C8-O10-H20 1° | 23.13 |

### CN(CP(C)C)[C@@H]1c2nnc(S)nc2C[C@H]1C(=O)O

| conformer | shape | ΔE (kJ/mol) |
| --- | --- | --- |
| 1 | C1-N2-C3-P4 74°; N2-C3-P4-C5 81°; C1-N2-C7-C8 45°; N10-C11-S12-H32 0°; C15-C16-C17-O18 -12°; hydrogen bond O19-H···N2 1.88 Å | 0.00 |
| 2 | C1-N2-C3-P4 -80°; N2-C3-P4-C5 -78°; C1-N2-C7-C8 -86°; N10-C11-S12-H32 0°; C15-C16-C17-O18 61° | 5.48 |
| 3 | C1-N2-C3-P4 -75°; N2-C3-P4-C5 -177°; C1-N2-C7-C8 60°; N10-C11-S12-H32 0°; C15-C16-C17-O18 15° | 9.87 |
| 4 | C1-N2-C3-P4 -79°; N2-C3-P4-C5 -75°; C1-N2-C7-C8 167°; N10-C11-S12-H32 0°; C15-C16-C17-O18 81° | 10.81 |
| 5 | C1-N2-C3-P4 -75°; N2-C3-P4-C5 -177°; C1-N2-C7-C8 59°; N10-C11-S12-H32 179°; C15-C16-C17-O18 14° | 11.62 |

### CC(C)CC(=C=O)B(O)O

| conformer | shape | ΔE (kJ/mol) |
| --- | --- | --- |
| 1 | C1-C2-C4-C5 -171°; C2-C4-C5-C6 -102°; C4-C5-B8-O9 -178°; C5-B8-O9-H20 1°; C5-B8-O10-H21 179° | 0.00 |
| 2 | C1-C2-C4-C5 -63°; C2-C4-C5-C6 89°; C4-C5-B8-O9 -179°; C5-B8-O9-H20 180°; C5-B8-O10-H21 3° | 0.78 |
| 3 | C1-C2-C4-C5 -176°; C2-C4-C5-C6 88°; C4-C5-B8-O9 -180°; C5-B8-O9-H20 180°; C5-B8-O10-H21 3° | 0.83 |
| 4 | C1-C2-C4-C5 -60°; C2-C4-C5-C6 -86°; C4-C5-B8-O9 -178°; C5-B8-O9-H20 -179°; C5-B8-O10-H21 180° | 9.87 |
| 5 | C1-C2-C4-C5 -60°; C2-C4-C5-C6 -80°; C4-C5-B8-O9 2°; C5-B8-O9-H20 179°; C5-B8-O10-H21 -179° | 10.10 |

### NC(=O)[C@@H]1CCC[C@H](C=O)N1

| conformer | shape | ΔE (kJ/mol) |
| --- | --- | --- |
| 1 | H12-N1-C2-O3 5°; N1-C2-C4-C5 101°; C7-C8-C9-O10 -136°; C2 on C4 equatorial; C9 on C8 equatorial | 0.00 |
| 2 | H12-N1-C2-O3 -176°; N1-C2-C4-C5 149°; C7-C8-C9-O10 -109°; C2 on C4 equatorial; C9 on C8 equatorial | 3.40 |
| 3 | H12-N1-C2-O3 7°; N1-C2-C4-C5 102°; C7-C8-C9-O10 105°; C2 on C4 equatorial; C9 on C8 equatorial | 5.18 |
| 4 | H12-N1-C2-O3 -6°; N1-C2-C4-C5 146°; C7-C8-C9-O10 12°; C2 on C4 equatorial; C9 on C8 equatorial | 6.62 |